## Computed reaction thermochemistry (gas phase, 298.15 K, machine-learned potential, ±0.03 eV)

| reaction | type | reaction enthalpy (eV) |
| --- | --- | --- |
| C=C1CCCC1 + Cl (hydrogen chloride) = ClCC1CCCC1 (chloromethylcyclopentane) | reverse of the loss of hydrogen chloride | -0.554 |
| CC1CCCC1 (methylcyclopentane) + CCl (chloromethane) = ClCC1CCCC1 (chloromethylcyclopentane) + C (methane) | reverse of the exchange of groups with methane | -0.211 |
| COC(CCl)=NCC(C)C + Cl (hydrogen chloride) = COC(C)=NCC(C)C + ClCl (chlorine) | reverse of the chlorination of a saturated carbon | 1.065 |
| CC (ethane) + COC=NCC(C)C = COC(C)=NCC(C)C + C (methane) | reverse of the exchange of groups with methane | -0.300 |
| CCCCOCN(C)C = CN(C)COCC1CC1 + [H][H] (hydrogen) | reverse of the opening of the three-membered ring with hydrogen | 1.571 |
| CN(C)COC(Cl)C1CC1 + Cl (hydrogen chloride) = CN(C)COCC1CC1 + ClCl (chlorine) | reverse of the chlorination of a saturated carbon | 1.519 |
| COc1cncc(OCCl)c1 + Cl (hydrogen chloride) = COc1cncc(OC)c1 + ClCl (chlorine) | reverse of the chlorination of a saturated carbon | 1.289 |
| COc1cnc(Cl)c(OC)c1 + Cl (hydrogen chloride) = COc1cncc(OC)c1 + ClCl (chlorine) | reverse of the chlorination of the aromatic ring | 1.272 |